Enthalpies of isomers, computed (isolated molecules, 298.15 K):

**C4H9NO (±0.3 kcal/mol)**

isomer       ΔH relative to the lowest isomer listed (kcal/mol)
CC(=N)CCO    0.0
COCC(C)=N    13.0
CN(C)CC=O    14.4
COCCC=N      18.1
CC/C(C)=N/O  24.7
CCC/C=N/O    29.5

**C7H15NO2S (±0.5 kcal/mol)**

isomer                       ΔH relative to the lowest isomer listed (kcal/mol)
CSC[C@@H](OC(C)=O)N(C)C      0.0
CC(C)(C)CC(=N)S(C)(=O)=O     11.3
CS(=O)(=O)[C@@H](N)CC1CCC1   21.7
C[S@@](=O)C/C(=N\O)C(C)(C)C  46.3

**C7H13BF2O2S2 (±0.2 kcal/mol)**

isomer                            ΔH relative to the lowest isomer listed (kcal/mol)
OB(O)[C@@H]1CC[C@H](SCC(F)F)CS1   0.0
OB(O)[C@@H]1CC[C@@H](SCC(F)F)CS1  2.6

**C5H4F5N (±0.2 kcal/mol)**

isomer                  ΔH relative to the lowest isomer listed (kcal/mol)
FC(F)/N=C/C=C/C(F)(F)F  0.0
FC(F)/N=C/C=C\C(F)(F)F  2.6
FC(F)/N=C\C=C\C(F)(F)F  4.3
FC(F)/N=C\C=C/C(F)(F)F  7.4